**Bond dissociation enthalpy by substituent (calculated, isolated molecules, 298.15 K, ±0.02 eV)**

substituent: molecule | product | bond dissociation enthalpy (eV)
- cyano: CC(=O)CS(=O)(=O)NCC#N | CC(=O)[CH]S(=O)(=O)NCC#N + [H] | 4.183
- methylthio: CSCNS(=O)(=O)CC(C)=O | CSCNS(=O)(=O)[CH]C(C)=O + [H] | 4.295
- mercapto: CC(=O)CS(=O)(=O)NCS | CC(=O)[CH]S(=O)(=O)NCS + [H] | 4.240
- chloro: CC(=O)CS(=O)(=O)NCCl | CC(=O)[CH]S(=O)(=O)NCCl + [H] | 4.190
- acetyl: CC(=O)CNS(=O)(=O)CC(C)=O | CC(=O)[CH]S(=O)(=O)NCC(C)=O + [H] | 4.211

- vinyl: C=CCC(O)CC(=O)O | C=CC[CH]O + [CH2]C(=O)O | 3.652
- aminomethyl: NCCC(O)CC(=O)O | NCC[CH]O + [CH2]C(=O)O | 3.601
- acetyl: CC(=O)CC(O)CC(=O)O | CC(=O)C[CH]O + [CH2]C(=O)O | 3.616
- acetamido: CC(=O)NCC(O)CC(=O)O | CC(=O)NC[CH]O + [CH2]C(=O)O | 3.633
- amino: NCC(O)CC(=O)O | NC[CH]O + [CH2]C(=O)O | 3.607

- methoxycarbonyl: COC(=O)CC(=O)C(=O)Cc1cccs1 | COC(=O)[CH]C(=O)C(=O)Cc1cccs1 + [H] | 4.130
- trifluoromethyl: O=C(Cc1cccs1)C(=O)CC(F)(F)F | O=C([CH]C(F)(F)F)C(=O)Cc1cccs1 + [H] | 4.231
- 4-chlorophenyl: O=C(Cc1ccc(Cl)cc1)C(=O)Cc1cccs1 | O=C([CH]c1ccc(Cl)cc1)C(=O)Cc1cccs1 + [H] | 3.674
- benzyl: O=C(CCc1ccccc1)C(=O)Cc1cccs1 | O=C([CH]Cc1ccccc1)C(=O)Cc1cccs1 + [H] | 3.961
- vinyl: C=CCC(=O)C(=O)Cc1cccs1 | C=C[CH]C(=O)C(=O)Cc1cccs1 + [H] | 3.490